# Vibrations of CC(=O)/C=C/c1ccc(F)cc1, C10H9FO, computed (gas phase, harmonic)

Vibrational wavenumbers, cm⁻¹: 26, 64, 95, 125, 149, 202, 221, 312, 370, 412, 420, 466, 503, 540, 576, 579, 646, 724, 794, 826, 834, 836, 870, 877, 959, 978, 1005, 1020, 1032, 1048, 1115, 1179, 1224, 1271, 1282, 1289, 1325, 1328, 1353, 1398, 1447, 1480, 1489, 1552, 1635, 1655, 1681, 1728, 3048, 3120, 3160, 3166, 3184, 3185, 3202, 3220, 3220
Zero-point energy: 102.1 kcal/mol
Entropy at 298.15 K (vibrations below 60 cm^-1 counted as 60): 436.4 J/(mol K)
Rotational constants (GHz): 3.418, 0.352, 0.320